Geometry, computed (gas phase, Å, at the energy minimum):

14
C5H7BrS
H 0.36 0.96 1.34
C -0.95 -0.44 2.09
C -0.18 0.05 1.11
H -0.56 -1.42 -0.42
H 2.11 0.14 -0.37
C 0.00 -0.52 -0.22
H -1.04 0.03 3.05
C 1.35 -0.42 -0.90
H -1.01 2.37 -1.06
H 1.70 -1.26 -1.47
Br -1.99 -2.00 1.93
C 0.19 0.37 -1.43
S 0.29 2.14 -1.29
H -0.26 0.01 -2.35
SMILES: S[C@H]1C[C@H]1/C=C\Br

23
C5H11BO6
C -1.64 0.48 0.95
H -1.11 -1.28 -4.34
O 1.87 -0.59 -0.15
H -2.41 -1.17 -0.81
O -1.70 -1.00 -3.64
H 0.54 1.69 0.37
H 0.74 -0.66 -1.61
H 0.58 2.53 1.93
H 2.51 1.08 1.84
H -2.69 0.40 -1.52
C 0.48 1.56 1.44
C -1.91 -0.31 -1.25
O -2.74 0.13 1.25
O -0.83 1.10 1.82
H 1.38 0.43 3.02
O 0.32 -0.83 -2.46
C 1.55 -0.73 1.23
H 0.57 -1.19 1.26
H 2.80 -0.39 -0.24
H 2.25 -1.41 1.71
B -1.03 -0.72 -2.49
O -1.06 0.30 -0.25
C 1.54 0.60 1.95
SMILES: O=C(OCCCO)OCB(O)O

16
C6H8O2
C -0.00 0.85 0.30
O -0.73 -0.14 -1.87
H -1.44 -2.03 -1.14
C 0.72 -1.87 -0.86
C -0.97 0.04 -0.49
C -0.19 0.79 1.79
H -2.01 0.19 -0.23
C -0.65 -1.30 -1.03
H 0.52 1.43 2.30
H 1.02 1.60 -1.38
O 0.89 -3.03 -0.55
C 0.93 1.59 -0.30
H -0.07 -0.23 2.15
H -1.20 1.10 2.06
H 1.62 2.19 0.28
H 1.55 -1.17 -1.01
SMILES: C=C(C)[C@H]1O[C@H]1C=O

16
C6H8O2
H 0.13 1.19 -1.55
H -2.61 -1.55 -0.30
H 1.32 -0.48 0.79
H -0.67 -0.52 2.45
H 3.06 0.83 -0.54
C 2.20 1.45 -0.87
C 0.93 0.70 -1.02
C -0.81 -0.64 0.31
H -1.20 0.96 1.67
H -2.32 -0.40 1.81
O 1.10 -0.70 -1.29
C 0.60 -0.33 -0.02
C -1.28 -0.12 1.63
O 2.30 2.63 -1.07
C -1.58 -1.33 -0.54
H -1.18 -1.69 -1.47
SMILES: C=C(C)[C@H]1O[C@@H]1C=O

18
C5H9N3O
H 2.79 -0.57 -0.23
C 0.31 1.56 0.50
O -2.02 1.04 0.72
H 2.43 0.77 -1.08
C 1.56 0.74 0.78
N -1.56 -3.40 0.62
C -1.85 -1.23 -0.84
H 0.49 2.22 -0.35
N 2.04 0.08 -0.45
C -0.94 0.76 0.23
N -0.77 -0.30 -0.62
H 2.32 1.39 1.23
C -1.71 -2.44 -0.02
H 0.18 -0.53 -0.88
H -2.78 -0.73 -0.57
H 0.09 2.20 1.36
H 1.33 -0.04 1.50
H -1.90 -1.52 -1.89
SMILES: N#CCNC(=O)CCN